# Tautomers, computed (gas phase, 298.15 K, ±0.4 kcal/mol)

tautomer A,tautomer B,ΔH (A to B) (kcal/mol),ΔG (A to B) (kcal/mol)
C#CC=CC=CC=CO,C#CCC=CC=CC=O,-3.4,-3.7
C#CC=CC=CCC=O,C#CCC=CC=CC=O,-1.0,-0.9
CC(O)=NC=CC=CC=O,CC(=O)NC=CC=CC=O,-12.8,-12.5
C=C(O)N=CC=CC=CO,CC(=O)NC=CC=CC=O,-29.3,-29.9
CC(=O)N=CC=CCC=O,CC(=O)NC=CC=CC=O,-11.9,-11.3
CC(=O)N=CCC=CC=O,CC(=O)NC=CC=CC=O,-12.8,-12.5
CC(C)=CC=CCC=O,CC(C)C=CC=CC=O,-2.8,-2.0
CC(C)=CC=CC=CO,CC(C)C=CC=CC=O,-5.8,-5.5
CC=CC=CCC=O,CCC=CC=CC=O,-3.6,-3.1
CC=CC=CC=CO,CCC=CC=CC=O,-6.6,-6.7
N#CC=CC=CC=CO,N#CCC=CC=CC=O,-3.9,-4.2
N#CC=CC=CCC=O,N#CCC=CC=CC=O,-1.4,-1.4